Calculated positions (Å), relaxed molecules. Atoms in the order of the SMILES, hydrogens last

atom,x (Å),y (Å),z (Å)
O1,-0.760,1.064,0.178
C2,-0.112,0.135,-0.223
C3,0.589,-0.879,0.577
C4,0.618,-0.901,1.909
O5,-0.014,0.039,2.667
C6,0.107,-0.117,4.010
F7,-0.552,0.858,4.588
F8,1.380,-0.076,4.399
F9,-0.392,-1.283,4.418
O10,0.071,-0.120,-1.543
C11,-0.573,0.809,-2.397
C12,-0.263,0.387,-3.810
F13,1.047,0.391,-4.056
F14,-0.843,1.239,-4.660
F15,-0.723,-0.835,-4.078
H16,1.118,-1.656,0.050
H17,1.148,-1.671,2.452
H18,-1.651,0.799,-2.249
H19,-0.198,1.818,-2.235

Bonds of each atom but hydrogen, with their lengths:
O1: C2 1.202
C2: O1 1.202, C3 1.470, O10 1.357
C3: C2 1.470, C4 1.332, H16 1.078
C4: C3 1.332, O5 1.363, H17 1.081
O5: C4 1.363, C6 1.357
C6: O5 1.357, F7 1.311, F8 1.332, F9 1.332
F7: C6 1.311
F8: C6 1.332
F9: C6 1.332
O10: C2 1.357, C11 1.417
C11: O10 1.417, C12 1.507, H18 1.088, H19 1.089
C12: C11 1.507, F13 1.333, F14 1.336, F15 1.333
F13: C12 1.333
F14: C12 1.336
F15: C12 1.333

Double bonds: O1=C2, C3=C4

C3=C4 Z: C2 and O5 on the same side

SMILES: O=C(/C=C\OC(F)(F)F)OCC(F)(F)F


atom,x (Å),y (Å),z (Å)
C1,2.995,1.270,0.184
C2,2.143,2.123,1.111
C3,1.004,1.333,1.759
C4,0.059,0.757,0.757
O5,-0.512,1.730,-0.002
C6,-0.202,-0.556,0.638
C7,-1.132,-1.163,-0.318
C8,-1.275,-0.727,-1.639
C9,-2.195,-1.355,-2.472
N10,-2.965,-2.378,-2.100
C11,-2.808,-2.810,-0.844
C12,-1.925,-2.249,0.065
H13,3.824,1.845,-0.227
H14,2.405,0.888,-0.649
H15,3.410,0.412,0.714
H16,1.721,2.964,0.559
H17,2.762,2.543,1.905
H18,1.409,0.519,2.361
H19,0.440,1.992,2.423
H20,-1.189,1.338,-0.563
H21,0.262,-1.213,1.360
H22,-0.645,0.054,-2.042
H23,-2.309,-1.022,-3.496
H24,-3.427,-3.649,-0.551
H25,-1.855,-2.646,1.068

Bonds of each atom but hydrogen, with their lengths:
C1: C2 1.521, H13 1.089, H14 1.090, H15 1.091
C2: C1 1.521, C3 1.530, H16 1.091, H17 1.091
C3: C2 1.530, C4 1.493, H18 1.090, H19 1.092
C4: C3 1.493, O5 1.360, C6 1.344
O5: C4 1.360, H20 0.963
C6: C4 1.344, C7 1.465, H21 1.081
C7: C6 1.465, C8 1.398, C12 1.398
C8: C7 1.398, C9 1.391, H22 1.081
C9: C8 1.391, N10 1.333, H23 1.083
N10: C9 1.333, C11 1.337
C11: N10 1.337, C12 1.386, H24 1.083
C12: C7 1.398, C11 1.386, H25 1.081

Double bond: C4=C6
Aromatic bonds: C7:C8, C7:C12, C8:C9, C9:N10, N10:C11, C11:C12

C4=C6 Z: O5 and C7 on the same side

SMILES: CCC/C(O)=C/c1ccncc1


atom,x (Å),y (Å),z (Å)
C1,-1.632,1.032,0.880
C2,-0.644,0.274,0.403
C3,-0.380,0.110,-1.074
C4,-0.697,-1.309,-1.551
C5,1.058,0.487,-1.432
C6,0.267,-0.453,1.326
C7,1.240,0.265,2.158
O8,0.051,-0.286,2.724
H9,-1.804,1.112,1.942
H10,-2.282,1.578,0.208
H11,-1.054,0.797,-1.592
H12,-0.565,-1.381,-2.631
H13,-0.035,-2.041,-1.089
H14,-1.725,-1.580,-1.312
H15,1.214,0.411,-2.507
H16,1.285,1.507,-1.123
H17,1.770,-0.179,-0.944
H18,0.520,-1.470,1.047
H19,1.256,1.347,2.106
H20,2.159,-0.222,2.458

Bonds of each atom but hydrogen, with their lengths:
C1: C2 1.334, H9 1.079, H10 1.083
C2: C1 1.334, C3 1.509, C6 1.487
C3: C2 1.509, C4 1.530, C5 1.529, H11 1.093
C4: C3 1.530, H12 1.090, H13 1.090, H14 1.090
C5: C3 1.529, H15 1.089, H16 1.090, H17 1.090
C6: C2 1.487, C7 1.468, O8 1.424, H18 1.084
C7: C6 1.468, O8 1.427, H19 1.083, H20 1.082
O8: C6 1.424, C7 1.427

Double bond: C1=C2

SMILES: C=C(C(C)C)[C@H]1CO1


atom,x (Å),y (Å),z (Å)
C1,-1.516,-1.097,3.226
C2,-1.062,-1.628,2.095
C3,0.164,-1.121,1.421
O4,-0.083,-1.022,0.055
C5,0.880,-0.356,-0.658
O6,1.834,0.144,-0.127
C7,0.528,-0.299,-2.101
P8,-0.320,1.286,-2.599
C9,-1.477,1.523,-1.193
C10,0.967,2.507,-2.141
N11,1.304,-2.125,1.650
O12,1.799,-2.090,2.761
O13,1.603,-2.878,0.745
H14,-2.402,-1.484,3.705
H15,-1.009,-0.269,3.702
H16,-1.556,-2.460,1.612
H17,0.547,-0.200,1.848
H18,-0.126,-1.128,-2.363
H19,1.442,-0.360,-2.688
H20,-2.022,2.452,-1.360
H21,-0.969,1.588,-0.229
H22,-2.198,0.708,-1.161
H23,0.541,3.504,-2.256
H24,1.326,2.382,-1.120
H25,1.809,2.422,-2.826

Bonds of each atom but hydrogen, with their lengths:
C1: C2 1.329, H14 1.079, H15 1.081
C2: C1 1.329, C3 1.488, H16 1.081
C3: C2 1.488, O4 1.392, N11 1.536, H17 1.085
O4: C3 1.392, C5 1.371
C5: O4 1.371, O6 1.201, C7 1.486
O6: C5 1.201
C7: C5 1.486, P8 1.865, H18 1.088, H19 1.088
P8: C7 1.865, C9 1.836, C10 1.832
C9: P8 1.836, H20 1.090, H21 1.092, H22 1.089
C10: P8 1.832, H23 1.090, H24 1.089, H25 1.089
N11: C3 1.536, O12 1.217, O13 1.215
O12: N11 1.217
O13: N11 1.215

Double bonds: C1=C2, C5=O6, N11=O12

C3 [C@H]: H17, O4, N11 anticlockwise seen from C2

SMILES: C=C[C@H](OC(=O)CP(C)C)[N+](=O)[O-]